**Calculated conformers (isolated molecules, atoms numbered as in the SMILES, hydrogens last, ±0.1 kcal/mol)**

**C=C/C=C(/C(=O)[Si](C)(C)C)c1ccncc1**

conformer	shape	relative energy (kcal/mol)
1	C1-C2-C3-C4 -178°; C3-C4-C5-O6 174°; C4-C5-Si7-C8 -54°; C3-C4-C11-C12 -124°	0.00
2	C1-C2-C3-C4 -177°; C3-C4-C5-O6 26°; C4-C5-Si7-C8 -104°; C3-C4-C11-C12 55°	0.27

**O=C(Cc1ccccc1)NCO**

conformer	shape	relative energy (kcal/mol)
1	O1-C2-C3-C4 178°; C2-C3-C4-C5 93°; O1-C2-N10-C11 -5°; C2-N10-C11-O12 -63°; N10-C11-O12-H23 67°; hydrogen bond O12-H···O1 2.28 Å	0.00
2	O1-C2-C3-C4 -83°; C2-C3-C4-C5 -119°; O1-C2-N10-C11 -4°; C2-N10-C11-O12 -65°; N10-C11-O12-H23 67°	1.46

**NC(=O)C/C=C/CC1CC1**

conformer	shape	relative energy (kcal/mol)
1	H11-N1-C2-O3 177°; N1-C2-C4-C5 31°; C2-C4-C5-C6 -108°; C5-C6-C7-C8 -115°; C6-C7-C8-C9 81°	0.00
2	H11-N1-C2-O3 178°; N1-C2-C4-C5 32°; C2-C4-C5-C6 -112°; C5-C6-C7-C8 -121°; C6-C7-C8-C9 -83°	0.22
3	H11-N1-C2-O3 0°; N1-C2-C4-C5 -28°; C2-C4-C5-C6 112°; C5-C6-C7-C8 0°; C6-C7-C8-C9 83°	0.29
4	H11-N1-C2-O3 2°; N1-C2-C4-C5 31°; C2-C4-C5-C6 -113°; C5-C6-C7-C8 -6°; C6-C7-C8-C9 153°	0.39
5	H11-N1-C2-O3 -167°; N1-C2-C4-C5 -96°; C2-C4-C5-C6 122°; C5-C6-C7-C8 -118°; C6-C7-C8-C9 -154°	1.25

**NC(=O)C/C=C\CC1CC1**

conformer	shape	relative energy (kcal/mol)
1	H11-N1-C2-O3 176°; N1-C2-C4-C5 29°; C2-C4-C5-C6 -106°; C5-C6-C7-C8 119°; C6-C7-C8-C9 -159°	0.00
2	H11-N1-C2-O3 6°; N1-C2-C4-C5 24°; C2-C4-C5-C6 -102°; C5-C6-C7-C8 116°; C6-C7-C8-C9 150°	0.37
3	H11-N1-C2-O3 3°; N1-C2-C4-C5 22°; C2-C4-C5-C6 -98°; C5-C6-C7-C8 -117°; C6-C7-C8-C9 154°	0.60